## Calculated geometry and vibrations (isolated molecules, Å, at the energy minimum)

### CS(=O)(=O)C[C@@H](Br)CN, C4H10BrNO2S

Harmonic vibrations (cm^-1): 57, 98, 132, 139, 165, 189, 222, 264, 297, 310, 333, 385, 474, 506, 574, 640, 718, 781, 851, 885, 929, 975, 984, 1018, 1075, 1134, 1165, 1176, 1191, 1233, 1297, 1322, 1358, 1372, 1400, 1428, 1447, 1452, 1466, 1524, 1658, 3023, 3067, 3077, 3084, 3139, 3152, 3174, 3184, 3500, 3586
Zero-point energy: 4.130 eV
Entropy at 298.15 K (vibrations below 60 cm^-1 counted as 60): 435.4 J/(mol K)
Rotational constants (GHz): 1.811, 0.509, 0.451

19
C4H10BrNO2S
H 1.0208 1.2194 -0.0891
Br -0.1881 1.8250 2.6163
H 1.9862 0.4777 1.1995
C -1.4665 0.1297 0.7268
C 1.0926 0.3699 0.5873
H -0.3835 -0.4824 -1.7935
H -2.2617 0.0986 1.4764
H -1.4698 -0.8318 0.2096
O 0.7588 -2.2023 0.2099
H -1.6660 2.0898 0.2172
C 0.6540 -0.7591 -1.9536
S 1.4273 -1.0869 -0.4014
H 0.7353 -1.6818 -2.5229
H -2.4838 1.0853 -0.7598
H -0.0340 -0.5972 2.1431
O 2.8426 -1.1314 -0.6209
N -1.6142 1.1959 -0.2565
H 1.1928 0.0445 -2.4464
C -0.1425 0.2371 1.4579

### CS(=O)(=O)C[C@@H](CN)CC(=O)O, C6H13NO4S

Harmonic vibrations (cm^-1): 32, 44, 52, 131, 154, 172, 190, 207, 224, 246, 282, 309, 342, 361, 388, 413, 490, 516, 555, 584, 641, 661, 710, 776, 852, 865, 892, 913, 926, 972, 980, 1033, 1059, 1106, 1148, 1159, 1174, 1192, 1212, 1258, 1284, 1322, 1338, 1352, 1355, 1370, 1399, 1428, 1439, 1458, 1462, 1465, 1467, 1509, 1669, 1806, 3006, 3052, 3056, 3062, 3073, 3078, 3110, 3137, 3169, 3177, 3508, 3597, 3773
Zero-point energy: 5.588 eV
Entropy at 298.15 K (vibrations below 60 cm^-1 counted as 60): 480.3 J/(mol K)
Rotational constants (GHz): 1.095, 0.592, 0.460

25
C6H13NO4S
S 0.6393 1.3892 -0.9261
H 0.9999 -0.9197 -0.9042
H -2.2925 -1.2100 0.9097
H 1.1183 1.6562 2.1013
C 0.8857 -0.1741 -0.1189
O -0.4201 -2.7848 -1.0026
H -1.1599 -0.0157 2.6710
C -0.5048 0.4473 1.9322
N 0.7297 0.8611 2.5935
H 0.5336 1.1686 3.5350
C -0.2282 -0.5949 0.8472
O 0.9000 2.4476 0.0138
H 1.7791 0.6072 -2.8382
H -1.0550 1.2879 1.4960
H 2.8924 1.3239 -1.6228
C 1.9343 1.4134 -2.1271
O -2.6259 -2.5156 -1.2482
H -2.4723 -3.2799 -1.8175
H -1.9299 -0.1532 -0.4347
H 1.8229 -0.0746 0.4283
C -1.4259 -2.1739 -0.7409
O -0.6150 1.3742 -1.6276
H 0.1722 -1.4818 1.3433
H 1.8564 2.3787 -2.6216
C -1.5340 -0.9771 0.1593

### C[S@@](=O)[C@H](CN)CB(O)O, C4H12BNO3S

Harmonic vibrations (cm^-1): 37, 56, 88, 135, 191, 210, 238, 256, 284, 302, 315, 359, 386, 440, 455, 516, 591, 629, 700, 707, 796, 837, 873, 938, 950, 969, 1002, 1023, 1043, 1047, 1090, 1122, 1153, 1203, 1207, 1266, 1300, 1332, 1345, 1374, 1419, 1426, 1451, 1459, 1464, 1475, 1502, 1660, 3015, 3036, 3044, 3051, 3073, 3096, 3151, 3159, 3321, 3485, 3576, 3852
Zero-point energy: 4.927 eV
Entropy at 298.15 K (vibrations below 60 cm^-1 counted as 60): 445.8 J/(mol K)
Rotational constants (GHz): 1.492, 0.873, 0.684

22
C4H12BNO3S
H 3.7723 1.0290 0.5818
H -0.9118 -0.9791 -1.2995
O 3.2304 0.6235 -0.0986
C 1.0947 -0.5776 -0.5999
C -0.9755 -1.3134 0.7905
C -0.4246 -0.5539 -0.4182
B 2.0427 0.1887 0.4255
O 1.7904 0.3814 1.7361
N -0.7438 -0.6101 2.0601
H 1.3459 -0.2303 -1.6041
H -1.7494 0.8112 -2.5350
H 0.8971 0.0590 1.9948
H -0.0494 1.3983 -2.4773
H -1.4462 0.1158 2.1570
O -2.4340 1.1040 0.1464
S -1.0159 1.1717 -0.3056
H -0.4666 -2.2771 0.8320
H -2.0372 -1.4964 0.6246
H -1.3969 2.5272 -2.1893
H 1.4074 -1.6282 -0.5874
C -1.0521 1.5039 -2.0673
H -0.8776 -1.2476 2.8334

### C[S@@](=O)[C@@H](CN)CC(N)=O, C5H12N2O2S

Harmonic vibrations (cm^-1): 56, 68, 150, 160, 177, 193, 210, 231, 268, 301, 337, 384, 418, 431, 500, 548, 570, 677, 691, 707, 768, 851, 890, 909, 951, 960, 966, 1036, 1071, 1085, 1139, 1161, 1179, 1206, 1255, 1310, 1331, 1344, 1362, 1417, 1432, 1456, 1473, 1475, 1518, 1641, 1675, 1748, 2989, 3046, 3060, 3068, 3082, 3131, 3153, 3159, 3479, 3488, 3584, 3680
Zero-point energy: 4.997 eV
Entropy at 298.15 K (vibrations below 60 cm^-1 counted as 60): 439.7 J/(mol K)
Rotational constants (GHz): 1.606, 0.887, 0.690

22
C5H12N2O2S
C 1.0177 1.2098 0.6795
H -1.0494 0.2723 -2.1611
C -1.0501 -0.2724 0.3400
H 0.7795 -0.7890 1.3611
C -1.6511 0.9503 -0.3397
C 0.4779 -0.2046 0.4894
N 0.4868 1.7551 1.9230
S 1.3417 -0.9954 -0.9138
H 1.4767 -3.3131 -1.2123
H 0.7824 1.8116 -0.2073
O 0.5082 -0.8286 -2.1417
O -2.1024 1.8759 0.3209
H -0.4760 2.0431 1.7803
H 0.0326 -2.8869 -0.2610
H -1.3419 -1.1733 -0.2008
H -1.4872 -0.3087 1.3349
H 1.6552 -2.8848 0.5102
C 1.0944 -2.6961 -0.4031
H 1.0064 2.5805 2.1867
H 2.1040 1.1580 0.7563
H -1.9469 1.7691 -2.1538
N -1.6587 0.9273 -1.6876

### C[S@@](=O)[C@@H](CN)C[C@@H]1CO1, C6H13NO2S

Harmonic vibrations (cm^-1): 52, 69, 105, 121, 136, 198, 202, 248, 273, 293, 358, 366, 376, 421, 454, 594, 694, 717, 784, 829, 869, 883, 913, 949, 953, 965, 977, 1062, 1099, 1103, 1124, 1150, 1163, 1175, 1197, 1240, 1247, 1289, 1328, 1334, 1352, 1396, 1405, 1455, 1459, 1474, 1482, 1498, 1535, 1664, 3026, 3044, 3048, 3051, 3095, 3102, 3115, 3127, 3154, 3161, 3212, 3510, 3601
Zero-point energy: 5.286 eV
Entropy at 298.15 K (vibrations below 60 cm^-1 counted as 60): 445.9 J/(mol K)
Rotational constants (GHz): 2.037, 0.684, 0.578

23
C6H13NO2S
C -0.5558 -0.3199 1.3259
O -2.3992 -0.5789 -1.1194
H -2.2445 0.7851 -2.7442
H -1.1624 -1.1979 1.1045
O 2.6404 1.2503 -0.4856
H -0.7585 -1.7533 -1.7473
H -0.4987 1.2322 -1.0557
H 3.0721 -0.8555 1.2620
S 1.7656 1.0430 0.6968
H -2.6315 -0.9526 -3.1991
C -2.1729 -0.2671 -2.4993
H 3.5233 0.5997 2.1885
C 2.6956 -0.0017 1.8222
H 2.0701 -0.3162 2.6547
H -0.0628 -0.5250 2.2780
H 0.7815 0.3180 -1.8376
C 0.5074 -0.1919 0.2225
N -1.4581 0.8024 1.5035
C -1.0726 -0.7184 -1.6525
H 1.0410 -1.1411 0.1097
H -2.0788 0.8731 0.7086
H -0.9554 1.6746 1.5952
C -0.0458 0.2412 -1.1314

### C[S@@](=O)[C@@H](CN)C[C@H]1CO1, C6H13NO2S

Harmonic vibrations (cm^-1): 51, 82, 121, 153, 177, 185, 205, 231, 260, 291, 313, 366, 386, 400, 452, 621, 683, 702, 775, 847, 879, 896, 946, 948, 955, 968, 1015, 1070, 1092, 1107, 1113, 1157, 1170, 1177, 1198, 1222, 1276, 1289, 1320, 1329, 1350, 1372, 1430, 1449, 1455, 1468, 1476, 1514, 1533, 1671, 3003, 3044, 3046, 3057, 3084, 3091, 3111, 3152, 3158, 3186, 3209, 3500, 3587
Zero-point energy: 5.292 eV
Entropy at 298.15 K (vibrations below 60 cm^-1 counted as 60): 441.2 J/(mol K)
Rotational constants (GHz): 1.667, 0.807, 0.649

23
C6H13NO2S
H -0.7012 -2.8586 0.6278
O -0.5042 1.9931 -1.4865
H 0.7388 -3.8971 0.7469
H -1.5877 0.5708 0.3878
H 1.7077 1.1508 -0.1418
H 2.0726 0.7852 1.5411
C -1.5762 1.3258 -2.1602
H 0.0072 -0.4381 1.8141
S 1.3644 -1.6787 0.3287
H -1.5477 1.3996 -3.2389
H 1.1460 2.8629 1.6413
H -0.0319 2.5344 0.5732
H 0.2225 0.0762 -2.0422
H 0.2987 -2.8476 2.1200
C -0.5541 0.5529 -1.4598
O 1.2783 -1.8455 -1.1467
C 1.2592 0.9912 0.8452
C -0.8621 -0.0646 -0.1233
C 0.3490 -0.2330 0.7967
H -1.3409 -1.0305 -0.2967
N 0.5066 2.1422 1.3365
C 0.3036 -2.9439 1.0358
H -2.5483 1.4525 -1.6990